## Isomers, computed (gas phase, 298.15 K)

### C12H13ClO2 (±1 kJ/mol)

isomer,relative enthalpy (kJ/mol)
CC#CC[C@H](O)[C@H](O)c1ccc(Cl)cc1,0
CC#CC[C@H](O)[C@@H](O)c1ccc(Cl)cc1,0

### C10H12N6 (±3 kJ/mol)

isomer,relative enthalpy (kJ/mol)
CN(C)c1cn(/C=N/c2ccncn2)cn1,0
C#Cc1nnc(NNC#N)nc1[C@H](C)CC,310

### C15H21NO (±1.1 kJ/mol)

isomer,relative enthalpy (kJ/mol)
CN(C)[C@H]1C[C@@H](Cc2ccccc2)CCC1=O,0
CN(C)[C@H]1C[C@H](Cc2ccccc2)CCC1=O,6

### C12H17NO3S (±1.1 kJ/mol)

isomer,relative enthalpy (kJ/mol)
CO/C(Cc1ccc(OC)cc1)=N/C[S@](C)=O,0
CO/C(Cc1ccc(OC)cc1)=N\C[S@](C)=O,15

### C5H8BrF (±1.4 kJ/mol)

isomer,relative enthalpy (kJ/mol)
F[C@H]1CC[C@H](Br)C1,0
F[C@H]1CCC[C@@H]1Br,1
C=C[C@H](Br)CCF,75
C=CC[C@H](Br)CF,78
FC[C@H](Br)C1CC1,102

### C14H17F3N4O2S (±1.4 kJ/mol)

isomer,relative enthalpy (kJ/mol)
FC(F)(F)O[C@H]1CCOC[C@@H]1/N=N/c1ncc2c(n1)CCSCC2,0
FC(F)(F)O[C@H]1CCOC[C@H]1/N=N/c1ncc2c(n1)CCSCC2,6
FC(F)(F)O[C@H]1CCOC[C@H]1/N=N\c1ncc2c(n1)CCSCC2,33
FC(F)(F)O[C@H]1CCOC[C@@H]1/N=N\c1ncc2c(n1)CCSCC2,43